**Isomers (computed, gas phase, 298.15 K)**

C5H9NO2 (±0.8 kJ/mol):

| isomer | relative enthalpy (kJ/mol) |
| --- | --- |
| C[C@H]1COC(=O)[C@@H]1N | 0.0 |
| C[C@H]1COC(=O)[C@H]1N | 3.6 |

C8H9NO3 (±0.9 kJ/mol):

| isomer | relative enthalpy (kJ/mol) |
| --- | --- |
| CC(=O)[C@H](O)/C=C/C(=O)CC#N | 0.0 |
| CC(=O)[C@H](O)/C=C\C(=O)CC#N | 1.9 |

C17H31ClN2 (±1.3 kJ/mol):

| isomer | relative enthalpy (kJ/mol) |
| --- | --- |
| C=C(CC)[C@]12CC[C@H](Cl)NCC[C@]1(N)CCC[C@@H](C)C2 | 0.0 |
| C=C(CC)[C@]12CC[C@@H](Cl)NCC[C@]1(N)CCC[C@H](C)C2 | 0.8 |
| C=C(CC)[C@]12CC[C@H](Cl)NCC[C@@]1(N)CCC[C@H](C)C2 | 3.7 |
| C=C(CC)[C@]12CC[C@H](Cl)NCC[C@@]1(N)CCC[C@@H](C)C2 | 11.4 |

C10H11ClN2O2S (±3 kJ/mol):

| isomer | relative enthalpy (kJ/mol) |
| --- | --- |
| CC(=O)CCOc1nc(Cl)c2c(n1)SCC2 | 0.0 |
| CS(=O)(=O)[C@](N)(C#N)Cc1ccc(Cl)cc1 | 65.7 |

C10H22N2O2 (±1 kJ/mol):

| isomer | relative enthalpy (kJ/mol) |
| --- | --- |
| CC(C)(C)[C@H](CO)[C@H]1C[C@@H](NN)CO1 | 0.0 |
| CC(C)(C)[C@H](CO)[C@@H]1C[C@H](NN)CO1 | 1.1 |
| CC(C)(C)[C@H](CO)[C@@H]1C[C@@H](NN)CO1 | 3.2 |
| CC(C)(C)[C@H](CO)[C@H]1C[C@H](NN)CO1 | 6.7 |

C10H12O3 (±2 kJ/mol):

| isomer | relative enthalpy (kJ/mol) |
| --- | --- |
| COc1ccc([C@H]2O[C@@H]2CO)cc1 | 0.0 |
| COC[C@H]1O[C@H]1Oc1ccccc1 | 37.4 |
| C=C[C@H](O)OC/C=C/c1ccco1 | 46.5 |
| C#C[C@H](C=C)OC(=O)CCC(C)=O | 52.1 |
| C=C[C@H](C#CC)OC/C=C/C(=O)O | 105.2 |
| C#C/C=C/CO[C@H](C=C)OC(C)=O | 120.0 |
| C#CC/C=C/CO[C@H](C=C)C(=O)O | 129.2 |
| C#C[C@H](C=C)OC/C=C/OC(C)=O | 160.8 |

C5H5ClF3NO2 (±2 kJ/mol):

| isomer | relative enthalpy (kJ/mol) |
| --- | --- |
| N#C[C@](O)(CCCl)OC(F)(F)F | 0.0 |
| N#C[C@](O)(CCl)COC(F)(F)F | 7.7 |
| O=C(CCCl)O/N=C/C(F)(F)F | 118.2 |

C8H16N2O3 (±2 kJ/mol):

| isomer | relative enthalpy (kJ/mol) |
| --- | --- |
| CC(=O)OCN(C)C(=O)CN(C)C | 0.0 |
| CC(=O)OCC(=O)N(C)CN(C)C | 4.6 |
| CN(CC(C)(C)C)C(=O)C[N+](=O)[O-] | 230.4 |